A relaxed molecule: calculated positions (Å); atoms in the order of the SMILES, hydrogens last

O=C/C=C/[C@H]1C[C@H]1c1ccc(F)cc1:

atom x y z
O1 -4.568 -0.658 -1.817
C2 -3.563 -0.221 -1.300
C3 -2.269 -0.112 -1.973
C4 -1.208 0.383 -1.320
C5 0.129 0.532 -1.894
C6 0.995 1.691 -1.445
C7 1.353 0.307 -1.016
C8 1.204 -0.124 0.402
C9 1.569 0.715 1.453
C10 1.455 0.300 2.777
C11 0.967 -0.966 3.029
F12 0.850 -1.375 4.303
C13 0.593 -1.830 2.014
C14 0.716 -1.398 0.700
H15 -3.574 0.130 -0.251
H16 -2.212 -0.446 -3.002
H17 -1.338 0.694 -0.287
H18 0.228 0.226 -2.925
H19 0.566 2.346 -0.700
H20 1.602 2.178 -2.191
H21 2.183 -0.147 -1.542
H22 1.950 1.703 1.235
H23 1.737 0.941 3.600
H24 0.212 -2.811 2.258
H25 0.420 -2.055 -0.106

Double bonds: O1=C2, C3=C4
Aromatic bonds: C8:C9, C8:C14, C9:C10, C10:C11, C11:C13, C13:C14

C3=C4 E: C2 and C5 on opposite sides